Conformers, computed (isolated molecules, atoms numbered as in the SMILES, hydrogens last, from a machine-learned potential, ±0.004 eV):

CC(C)[C@]1(Cl)[C@@H](Oc2ncc[nH]2)CC[C@@H]1F:

| conformer | shape | ΔE (eV) |
| --- | --- | --- |
| 1 | C1-C2-C4-Cl5 -63°; C4-C6-O7-C8 -163°; C6-O7-C8-N9 2° | 0.000 |
| 2 | C1-C2-C4-Cl5 -72°; C4-C6-O7-C8 -163°; C6-O7-C8-N9 4° | 0.032 |

N[C@@]12CNC[C@@H](Cl)S[C@@H]1[C@@H](N/C(O)=N/O)CN2:

| conformer | shape | ΔE (eV) |
| --- | --- | --- |
| 1 | H18-N1-C2-C3 64°; C9-C10-N11-C12 -169°; C10-N11-C12-O13 167°; N11-C12-O13-H29 178°; C12-N14-O15-H30 175°; hydrogen bond O13-H···O15 1.93 Å | 0.000 |
| 2 | H18-N1-C2-C3 -55°; C9-C10-N11-C12 -73°; C10-N11-C12-O13 169°; N11-C12-O13-H29 -180°; C12-N14-O15-H30 -167°; hydrogen bond O13-H···O15 1.93 Å | 0.043 |
| 3 | H18-N1-C2-C3 -51°; C9-C10-N11-C12 -172°; C10-N11-C12-O13 43°; N11-C12-O13-H29 178°; C12-N14-O15-H30 180°; hydrogen bond N11-H···N1 2.28 Å; hydrogen bond O13-H···O15 1.92 Å | 0.113 |
| 4 | H18-N1-C2-C3 45°; C9-C10-N11-C12 -167°; C10-N11-C12-O13 166°; N11-C12-O13-H29 178°; C12-N14-O15-H30 173°; hydrogen bond O13-H···O15 1.93 Å | 0.118 |
| 5 | H18-N1-C2-C3 -50°; C9-C10-N11-C12 -170°; C10-N11-C12-O13 166°; N11-C12-O13-H29 178°; C12-N14-O15-H30 176°; hydrogen bond O13-H···O15 1.93 Å | 0.158 |